Distorted molecules: calculated positions (Å) and forces (kJ/mol/Å, ±0.9); atoms in the order of the SMILES, hydrogens last

CC#CCN(C=O)CCF:

Energy above the relaxed shape: 789.5 kJ/mol

20
positions, forces
C -3.542 -1.471 0.615 -455.7 1189.3 93.1
C -2.324 -0.530 0.447 -1192.4 -1138.8 74.0
C -1.696 0.371 0.414 1310.0 1293.3 -125.8
C -0.185 1.268 0.140 -948.5 123.5 -368.8
N 0.921 0.659 0.358 517.0 -503.5 -73.3
C 1.727 0.950 1.407 641.0 -1242.5 -555.4
O 2.770 0.152 1.647 -393.1 370.1 -70.4
C 1.388 -0.546 -0.633 -277.0 459.3 -165.5
C 2.345 0.214 -1.677 -1061.9 -370.5 59.0
F 1.517 1.015 -2.355 -49.0 145.5 -121.9
H -4.108 -1.157 1.545 105.6 -58.1 -72.2
H -2.986 -2.145 0.720 577.2 -1159.2 131.3
H -4.257 -1.323 -0.134 -38.4 -60.6 -152.8
H -0.408 2.014 0.795 5.0 233.2 179.2
H -0.475 1.687 -0.917 119.6 -94.6 169.2
H 1.515 1.658 1.935 -238.2 796.3 585.4
H 0.502 -1.115 -1.155 120.5 189.2 89.2
H 1.800 -1.241 -0.057 227.2 -243.4 241.7
H 2.564 -0.564 -2.181 261.7 -455.3 -426.3
H 2.974 0.650 -1.204 769.2 526.7 510.4

O=C(O)/C=C\c1cccc(-c2ccncc2)c1:

Energy above the relaxed shape: 180.7 kJ/mol

28
positions, forces
O 0.075 2.722 -0.832 -6.3 -8.4 -50.7
C -0.386 3.501 -0.047 138.2 158.1 -24.4
O -0.081 4.862 -0.063 165.2 -43.0 -335.9
C -1.203 3.271 1.106 10.2 -78.4 -10.8
C -1.641 2.102 1.545 -242.5 -59.1 199.4
C -1.539 0.738 1.078 350.4 -10.4 -90.3
C -2.544 -0.136 1.202 -232.2 -82.0 35.0
C -2.487 -1.440 0.713 -134.0 69.5 195.8
C -1.312 -1.913 0.274 69.2 -192.5 -227.9
C -0.192 -1.096 0.075 -155.0 64.9 155.5
C 0.982 -1.665 -0.540 34.1 774.4 -167.4
C 1.823 -0.775 -1.306 -94.8 14.9 -81.2
C 3.000 -1.265 -1.958 -287.5 346.8 127.5
N 3.400 -2.441 -1.765 -10.5 -519.7 165.4
C 2.578 -3.270 -0.933 312.2 128.5 -279.2
C 1.431 -2.851 -0.353 98.7 -723.1 218.5
C -0.307 0.214 0.577 -21.4 -11.4 -100.7
H 0.502 5.010 -0.951 -191.4 -58.1 299.5
H -1.443 4.132 1.636 -48.8 122.1 79.4
H -2.382 2.140 2.418 114.9 24.9 -105.6
H -3.453 0.174 1.687 -31.2 17.8 1.6
H -3.350 -2.062 0.940 23.8 -9.7 -50.1
H -1.335 -2.923 -0.183 36.1 50.3 54.5
H 1.468 0.260 -1.557 34.0 -107.2 46.8
H 3.549 -0.570 -2.562 42.0 6.5 -33.1
H 2.958 -4.275 -0.904 -7.3 -14.4 41.1
H 0.980 -3.646 0.314 1.8 122.4 -77.1
H 0.516 0.884 0.442 31.8 16.3 14.4

N#C/C=C(/CC(=O)O)C1CC1:

Energy above the relaxed shape: 114.1 kJ/mol

20
positions, forces
N 2.092 -2.594 -1.933 2.7 -3.8 -0.3
C 1.135 -1.996 -1.670 -3.0 4.9 1.0
C -0.078 -1.295 -1.387 2.0 -1.5 -0.9
C -0.197 -0.358 -0.434 30.1 -19.4 -18.3
C -1.536 0.277 -0.197 6.7 4.5 5.0
C -2.103 -0.052 1.163 5.0 -7.2 8.4
O -1.628 -0.811 1.965 -4.9 4.4 -6.0
O -3.252 0.617 1.376 -1.7 1.6 -1.8
C 0.914 0.107 0.432 -207.1 -51.6 190.7
C 1.438 1.512 0.259 -93.7 204.1 158.9
C 2.263 0.370 0.116 171.1 -160.1 -902.2
H -0.931 -1.584 -1.984 -0.1 -0.1 -0.8
H -1.462 1.364 -0.264 0.2 -0.1 0.7
H -2.268 -0.037 -0.941 1.6 -1.3 -0.7
H -3.569 0.347 2.247 0.4 0.1 0.7
H 0.830 -0.235 1.455 -58.7 19.4 17.5
H 1.045 2.092 -0.564 35.3 -13.7 -15.8
H 1.666 2.077 1.150 -54.3 25.8 12.6
H 2.482 0.152 -1.140 -40.5 52.3 340.5
H 3.123 0.084 0.558 209.1 -58.3 211.0